Computed deprotonation enthalpies (gas phase, 298.15 K, ±3 kJ/mol)

N#CN1CSCCC1C=Nc1cc[nH]c1

ion formed: atom, deprotonation enthalpy (kJ/mol)
N#CN1CSCCC1C=Nc1cc[n-]c1: N, 1447.8

CC(=O)OCOC(=O)CP(=O)(O)O

CC(=O)OCOC(=O)CP(=O)([O-])O: O, 1352.1
CC(=O)OCOC(=O)[CH-]P(=O)(O)O: C, 1405.1

CCOC(=O)C(NC)Oc1nnncc1OCC

CCOC(=O)[C-](NC)Oc1nnncc1OCC: C, 1504.0

C=Cc1ccc2cccc(C(=O)O)c2c1

C=Cc1ccc2cccc(C(=O)[O-])c2c1: O, 1407.8